Proton affinities, computed (gas phase, 298.15 K, ±0.5 kcal/mol)

O=NC(CB(O)O)C(=O)O:

| ion formed | atom | proton affinity (kcal/mol) |
| --- | --- | --- |
| O=NC(CB(O)O)C(O)=[OH+] | O | 200.7 |

CC(=O)CCC(=O)C=CC1CO1:

| ion formed | atom | proton affinity (kcal/mol) |
| --- | --- | --- |
| CC(=O)CCC(=[OH+])C=CC1CO1 | O | 217.9 |
| CC(=O)CCC(=O)C=CC1C[OH+]1 | O | 208.3 |

COC(=O)c1ccc2cc(CN)oc2c1:

| ion formed | atom | proton affinity (kcal/mol) |
| --- | --- | --- |
| COC(=O)c1ccc2cc(C[NH3+])oc2c1 | N | 216.5 |
| COC(=[OH+])c1ccc2cc(CN)oc2c1 | O | 207.2 |

CC(=O)Nc1[nH]c(NO)nc1Cl:

| ion formed | atom | proton affinity (kcal/mol) |
| --- | --- | --- |
| CC(=O)Nc1[nH]c(NO)[nH+]c1Cl | N | 226.0 |
| CC(=[OH+])Nc1[nH]c(NO)nc1Cl | O | 207.3 |
| CC(=O)Nc1[nH]c([NH2+]O)nc1Cl | N | 202.1 |

CS(=O)C1C=C1:

| ion formed | atom | proton affinity (kcal/mol) |
| --- | --- | --- |
| CS(=[OH+])C1C=C1 | O | 217.6 |

COC(N)C(=O)NCCc1ccccc1:

| ion formed | atom | proton affinity (kcal/mol) |
| --- | --- | --- |
| COC(N)C(=[OH+])NCCc1ccccc1 | O | 225.9 |
| COC([NH3+])C(=O)NCCc1ccccc1 | N | 225.1 |